Computed bonds broken and formed (isolated molecules, 298.15 K, bond dissociation enthalpies in kJ/mol, ±2 kJ/mol):

CS(=O)CCc1ccc(Cl)cc1 + ClCl -> CS(=O)CC(Cl)c1ccc(Cl)cc1 + Cl; broken C-H in CS(=O)CCc1ccc(Cl)cc1 366, Cl-Cl in ClCl 242; formed C-Cl in CS(=O)CC(Cl)c1ccc(Cl)cc1 296, H-Cl in Cl 431; ΔH 608 - 727 = -119 kJ/mol

CS(=O)CCc1ccc(F)cc1 + C -> CCCS(C)=O + Fc1ccccc1; broken C-C in CS(=O)CCc1ccc(F)cc1 430, C-H in C 438; formed C-C in CCCS(C)=O 369, C-H in Fc1ccccc1 476; ΔH 868 - 845 = 23 kJ/mol

CC(C)(C)CCl + Br -> ClCBr + CC(C)C; broken C-C in CC(C)(C)CCl 363, Br-H in Br 365; formed C-Br in ClCBr 270, C-H in CC(C)C 405; ΔH 728 - 675 = 53 kJ/mol